Conformers of CO/C(CC(F)(F)F)=N/C[S@](C)=O, calculated (isolated molecules, atoms numbered as in the SMILES, hydrogens last, ±0.004 eV)

conformer: shape, ΔE (eV)
1: C1-O2-C3-C4 178°; O2-C3-C4-C5 -88°; C3-C4-C5-F6 59°; C3-N9-C10-S11 86°; N9-C10-S11-C12 56°, 0.000
2: C1-O2-C3-C4 -180°; O2-C3-C4-C5 89°; C3-C4-C5-F6 63°; C3-N9-C10-S11 -91°; N9-C10-S11-C12 -179°, 0.049